## Binding of pairs of molecules, calculated (gas phase, best geometry found, against the relaxed molecules far apart, ±0.1 kcal/mol)

pair                 binding energy (kcal/mol)  closest contact
N[C@@H]1C=N1 with C  1.3                        N···H 2.82 Å